Enthalpies of homolysis (calculated, isolated molecules, 298.15 K, some bonds left out, from a machine-learned potential, ±0.6 kcal/mol):

CNc1ccc(Sc2ccccc2)nc1

bond	radicals formed	enthalpy of homolysis (kcal/mol)
C-N	[CH3] + [NH]c1ccc(Sc2ccccc2)nc1	69.8
C-S	CNc1cc[c]nc1 + [S]c1ccccc1	76.2
C-S	CNc1ccc([S])nc1 + [c]1ccccc1	79.0
N-H	C[N]c1ccc(Sc2ccccc2)nc1 + [H]	86.5
C-H	[CH2]Nc1ccc(Sc2ccccc2)nc1 + [H]	91.3
C-N	C[NH] + [c]1ccc(Sc2ccccc2)nc1	100.5
C-H	CNc1[c]nc(Sc2ccccc2)cc1 + [H]	105.9
C-H	CNc1[c]cc(Sc2ccccc2)nc1 + [H]	111.3
C-H	CNc1ccc(Sc2c[c]ccc2)nc1 + [H]	112.5
C-H	CNc1ccc(Sc2cc[c]cc2)nc1 + [H]	112.7
C-H	CNc1c[c]c(Sc2ccccc2)nc1 + [H]	112.9
C-H	CNc1ccc(Sc2[c]cccc2)nc1 + [H]	113.6

CNc1ccc([Si](C)(C)C)cc1C#CCl

bond	radicals formed	enthalpy of homolysis (kcal/mol)
C-N	[CH3] + C[Si](C)(C)c1ccc([NH])c(C#CCl)c1	73.0
C-Si	CNc1ccc([Si](C)C)cc1C#CCl + [CH3]	91.3
C-H	[CH2]Nc1ccc([Si](C)(C)C)cc1C#CCl + [H]	91.3
N-H	C[N]c1ccc([Si](C)(C)C)cc1C#CCl + [H]	91.5
C-Cl	[C]#Cc1cc([Si](C)(C)C)ccc1NC + [Cl]	98.3
C-H	[CH2][Si](C)(C)c1ccc(NC)c(C#CCl)c1 + [H]	101.4
C-N	C[NH] + C[Si](C)(C)c1cc[c]c(C#CCl)c1	104.5
C-Si	CNc1cc[c]cc1C#CCl + C[Si](C)C	105.2
C-H	CNc1c[c]c([Si](C)(C)C)cc1C#CCl + [H]	110.6
C-H	CNc1ccc([Si](C)(C)C)[c]c1C#CCl + [H]	111.5
C-H	CNc1[c]cc([Si](C)(C)C)cc1C#CCl + [H]	112.5
C-C	CNc1[c]cc([Si](C)(C)C)cc1 + [C]#CCl	141.6

CNc1ccc2ccccc2c1

bond	radicals formed	enthalpy of homolysis (kcal/mol)
C-N	[CH3] + [NH]c1ccc2ccccc2c1	71.3
N-H	C[N]c1ccc2ccccc2c1 + [H]	87.8
C-H	[CH2]Nc1ccc2ccccc2c1 + [H]	91.4
C-N	C[NH] + [c]1ccc2ccccc2c1	101.4
C-H	CNc1ccc2cc[c]cc2c1 + [H]	112.5
C-H	CNc1ccc2[c]cccc2c1 + [H]	112.8
C-H	CNc1c[c]c2ccccc2c1 + [H]	112.9
C-H	CNc1ccc2ccc[c]c2c1 + [H]	112.9
C-H	CNc1ccc2c[c]ccc2c1 + [H]	113.0
C-H	CNc1[c]cc2ccccc2c1 + [H]	113.0
C-H	CNc1[c]c2ccccc2cc1 + [H]	113.6

CNc1cccc(C(=O)NC2(OC)COCOC2)c1NN

bond	radicals formed	enthalpy of homolysis (kcal/mol)
N-N	CNc1cccc(C(=O)NC2(OC)COCOC2)c1[NH] + [NH2]	46.9
C-N	[CH3] + COC1(NC(=O)c2cccc([NH])c2NN)COCOC1	72.4
N-H	CNc1cccc(C(=O)NC2(OC)COCOC2)c1[N]N + [H]	74.0
N-H	CNc1cccc(C(=O)NC2(OC)COCOC2)c1N[NH] + [H]	76.5
C-O	CNc1cccc(C(=O)NC2([O])COCOC2)c1NN + [CH3]	79.9
C-O	CNc1cccc(C(=O)N[C]2COCOC2)c1NN + C[O]	85.0
C-N	CNc1[c]c(C(=O)NC2(OC)COCOC2)ccc1 + [NH]N	85.6
N-H	C[N]c1cccc(C(=O)NC2(OC)COCOC2)c1NN + [H]	86.0
C-H	[CH2]Nc1cccc(C(=O)NC2(OC)COCOC2)c1NN + [H]	90.7
C-N	CNc1cccc([C]=O)c1NN + COC1([NH])COCOC1	94.3
C-H	[CH2]OC1(NC(=O)c2cccc(NC)c2NN)COCOC1 + [H]	95.4
C-H	CNc1cccc(C(=O)NC2(OC)CO[CH]OC2)c1NN + [H]	96.5
C-H	CNc1cccc(C(=O)NC2(OC)[CH]OCOC2)c1NN + [H]	96.6
C-N	C[NH] + COC1(NC(=O)c2ccc[c]c2NN)COCOC1	99.3
C-C	CNc1ccc[c]c1NN + COC1(N[C]=O)COCOC1	99.9
N-H	CNc1cccc(C(=O)[N]C2(OC)COCOC2)c1NN + [H]	104.8
C-H	CNc1cc[c]c(C(=O)NC2(OC)COCOC2)c1NN + [H]	110.7
C-H	CNc1[c]ccc(C(=O)NC2(OC)COCOC2)c1NN + [H]	112.4
C-H	CNc1c[c]cc(C(=O)NC2(OC)COCOC2)c1NN + [H]	113.0